**Conformers of FC(F)(F)OCCn1cccc1NCc1nnsn1 (calculated, isolated molecules, atoms numbered as in the SMILES, hydrogens last, ±0.4 kJ/mol)**

conformer: shape | energy above the lowest (kJ/mol)
1: F1-C2-O5-C6 -179°; C2-O5-C6-C7 -176°; O5-C6-C7-N8 -174°; C6-C7-N8-C9 -74°; C11-C12-N13-C14 100° | 0.00
2: F1-C2-O5-C6 59°; C2-O5-C6-C7 175°; O5-C6-C7-N8 -179°; C6-C7-N8-C9 -95°; C11-C12-N13-C14 -6° | 2.14
3: F1-C2-O5-C6 -175°; C2-O5-C6-C7 102°; O5-C6-C7-N8 178°; C6-C7-N8-C9 -99°; C11-C12-N13-C14 -7° | 2.77
4: F1-C2-O5-C6 -57°; C2-O5-C6-C7 -160°; O5-C6-C7-N8 66°; C6-C7-N8-C9 -101°; C11-C12-N13-C14 -94° | 3.72
5: F1-C2-O5-C6 -57°; C2-O5-C6-C7 101°; O5-C6-C7-N8 178°; C6-C7-N8-C9 -99°; C11-C12-N13-C14 -90° | 5.47